# Isomers (calculated, isolated molecules, 298.15 K)

## C6H9FO2 (±0.018 eV)

isomer: relative enthalpy (eV)
C[C@H]1C(=O)OC[C@@H]1CF: 0.000
C=C[C@H](O)CC(=O)CF: 1.241
C=C[C@H](OC)O/C=C\F: 2.518

## C14H22N2OS (±0.03 eV)

CO[C@H]1CCN[C@@H]1C#C[C@]12CCNC[C@H]1SCC2: 0.877
C(#CN1CCCOC1)[C@H]1CC[C@@H]2CSCN[C@H]2C1: 0.972
C[C@H](O[C@@H]1CC[C@H]1SCc1ccncc1)N(C)C: 0.000
CCn1cc2c(c1OCC1(CN)CCCC1)SC2: 0.641

## C11H14 (±0.009 eV)

C#CC[C@H]1C[C@@H]1/C=C/C(=C)C: 0.000
C#CC[C@H]1C[C@H]1/C=C\C(=C)C: 0.150
C#CC[C@H]1C[C@@H]1/C=C\C(=C)C: 0.107
C#CC[C@H]1C[C@H]1/C=C/C(=C)C: 0.007

## C5H9ClN2O2S (±0.02 eV)

CS(=O)(=O)[C@](N)(C#N)CCCl: 0.000
CCO[C@H]1S[C@@]1(Cl)N/C=N\O: 1.871

## C9H12O3 (±0.01 eV)

CC(=O)CCC(=O)/C=C/[C@H]1CO1: 0.000
CC(=O)CCC(=O)/C=C\[C@H]1CO1: 0.044

## C14H24O (±0.011 eV)

C1CC[C@H]2CCCC[C@@]23OCC[C@@H]3CC1: 0.098
C1CC[C@H]2CCCC[C@]23OCC[C@H]3CC1: 0.000
C1CC[C@H]2CCCC[C@@]23OCC[C@H]3CC1: 0.079
C1CC[C@H]2CCCC[C@]23OCC[C@@H]3CC1: 0.161

## C8H13NO3 (±0.01 eV)

C=C(CO/C=C\CN)C(=O)OC: 0.050
C=C(CO/C=C/CN)C(=O)OC: 0.000

## C3H4FNS (±0.013 eV)

N#CCSCF: 0.079
FCCN=C=S: 0.000